# Electron affinities of radicals (computed, gas phase, 298.15 K, ±0.02 eV)

radical: anion; electron affinity (eV)
[CH2]C(=O)NCOCC=O: [CH2-]C(=O)NCOCC=O; 1.984
CC(=O)[N]COCC=O: CC(=O)[N-]COCC=O; 3.250
CC(=O)NCO[CH]C=O: CC(=O)NCO[CH-]C=O; 2.260
COC(=O)[C](F)Cl: COC(=O)[C-](F)Cl; 1.827
CC(C)c1ccc2c(c1)[N]C=C2C1CC1: CC(C)c1ccc2c(C3CC3)c[n-]c2c1; 2.250
CCC1=N[N]C(N(C)C)=C1: CCc1cc(N(C)C)[n-]n1; 2.048
CCC[N]C(=O)C(CCC)C(F)(F)F: CCC[N-]C(=O)C(CCC)C(F)(F)F; 3.157
CCCNC(=O)[C](CCC)C(F)(F)F: CCCNC(=O)[C-](CCC)C(F)(F)F; 2.238
C1CSC2CCC[N]CCC2C1: C1CSC2CCC[N-]CCC2C1; 0.869
COC(=O)[C]1CC(SC)CCC1=O: COC(=O)[C-]1CC(SC)CCC1=O; 2.677
COC(=O)C1CC(SC)C[CH]C1=O: COC(=O)C1CC(SC)C[CH-]C1=O; 2.092
CN(C)CC=CC(=O)[CH]C(C)(C)C: CN(C)CC=CC(=O)[CH-]C(C)(C)C; 2.082
[NH]C(=O)c1cc[nH]c(=O)c1: [NH-]C(=O)c1cc[nH]c(=O)c1; 3.428
NC(=O)C1=CC(=O)[N]C=C1: NC(=O)c1cc[n-]c(=O)c1; 3.034
N[N]c1nnnn1CO: N[N-]c1nnnn1CO; 2.141
NNc1nnnn1C[O]: NNc1nnnn1C[O-]; 3.565